## Reaction enthalpies from bond strengths, computed (isolated molecules, 298.15 K, bond dissociation enthalpies in kcal/mol, from a machine-learned potential, ±0.5 kcal/mol)

C=Cc1ccc(C(C)(C)C)[nH]1 + ammonia, N -> CC(C)(C)c1ccc(N)[nH]1 + ethylene, C=C
Broken: C-C in C=Cc1ccc(C(C)(C)C)[nH]1 125.3, N-H in ammonia, N 107.2
Formed: C-N in CC(C)(C)c1ccc(N)[nH]1 108.2, C-H in ethylene, C=C 110.5
ΔH = 232.5 - 218.7 = 13.8 kcal/mol

COP(OC)OCC(N)=O + methane, C -> CCOP(OC)OC + formamide, NC=O
Broken: C-C in COP(OC)OCC(N)=O 86.8, C-H in methane, C 104.7
Formed: C-C in CCOP(OC)OC 89.0, C-H in formamide, NC=O 93.8
ΔH = 191.5 - 182.8 = 8.7 kcal/mol